## Computed enthalpies of isomers (gas phase, 298.15 K)

### C4H6BrNO2 (±0.18 kcal/mol)

isomer	enthalpy above the lowest of these (kcal/mol)
CO[C@@H]1NC(=O)[C@H]1Br	0.0
CO[C@@H]1NC(=O)[C@@H]1Br	1.3

### C7H12O3 (±0.5 kcal/mol)

isomer	enthalpy above the lowest of these (kcal/mol)
CC(=O)CC(C)(C)C(=O)O	0.0
O=C(O)C[C@@H](O)CC1CC1	23.8
C=C[C@@H](O)C(=O)OCCC	28.9
CC(=O)O[C@@H](C)C[C@H]1CO1	35.8
C=C(C)CC(O)(O)[C@@H]1CO1	51.7
O=C(OO)C1CCCCC1	59.0

### C8H14ClNO (±0.2 kcal/mol)

isomer	enthalpy above the lowest of these (kcal/mol)
CC(C)(C)/C=N/C(=O)CCCl	0.0
CC(C)(C)/C=N\C(=O)CCCl	3.6

### C7H10N2O2 (±0.5 kcal/mol)

isomer	enthalpy above the lowest of these (kcal/mol)
CC(=O)CCNC(=O)CC#N	0.0
CC/C=N/OC(=O)CCC#N	42.4
[N-]=[N+]=CCC(=O)OCC1CC1	62.8
CC#C/C=N\OC(=O)CCN	78.5
C#CCCC(=O)O/N=C/CN	82.7

### C10H13NOSi (±0.2 kcal/mol)

isomer	enthalpy above the lowest of these (kcal/mol)
Nc1ccc(CC(=O)/C=C\[SiH3])cc1	0.0
Nc1ccc(CC(=O)/C=C/[SiH3])cc1	1.1

### C9H11F3O (±0.6 kcal/mol)

isomer	enthalpy above the lowest of these (kcal/mol)
CC[C@H]1C=C[C@H](OC(F)(F)F)C=C1	0.0
FC(F)(F)[C@@H]1CCC=C[C@H]1[C@H]1CO1	13.0

### C12H13NS (±0.2 kcal/mol)

isomer	enthalpy above the lowest of these (kcal/mol)
N#Cc1ccc([C@@H]2CC[C@H](S)C2)cc1	0.0
N#Cc1ccc([C@@H]2CC[C@@H](S)C2)cc1	0.5

### C10H16N2O4 (±0.3 kcal/mol)

isomer	enthalpy above the lowest of these (kcal/mol)
CC[C@@H](C)O[C@@H](COc1cn[nH]c1)C(=O)O	0.0
CC[C@@H](C)O[C@H](COc1cn[nH]c1)C(=O)O	0.8